# Conformers (calculated, isolated molecules, atoms numbered as in the SMILES, hydrogens last, from a machine-learned potential, ±0.004 eV)

## CC(C)CC(N)=S

| conformer | shape | ΔE (eV) |
| --- | --- | --- |
| 1 | C1-C2-C4-C5 176°; C2-C4-C5-N6 115°; C4-C5-N6-H17 1° | 0.000 |
| 2 | C1-C2-C4-C5 60°; C2-C4-C5-N6 85°; C4-C5-N6-H17 -179° | 0.074 |

18
CC(C)CC(N)=S conformer 1, 0.000 eV
C -0.722 -1.981 0.531
C -0.637 -0.593 -0.088
C -1.246 0.456 0.832
C 0.822 -0.262 -0.415
C 0.974 1.060 -1.124
N 1.647 1.998 -0.440
S 0.341 1.345 -2.617
H -0.312 -2.738 -0.137
H -0.164 -2.021 1.469
H -1.757 -2.245 0.748
H -1.182 -0.588 -1.034
H -2.285 0.217 1.055
H -1.219 1.447 0.381
H -0.704 0.494 1.781
H 1.228 -1.036 -1.067
H 1.406 -0.265 0.511
H 2.030 1.808 0.468
H 1.780 2.903 -0.856

18
CC(C)CC(N)=S conformer 2, 0.074 eV
C 0.296 -0.848 -1.631
C -0.648 -0.023 -0.767
C -0.235 1.443 -0.758
C -0.807 -0.606 0.652
C 0.470 -0.686 1.450
N 0.801 0.440 2.105
S 1.406 -2.039 1.518
H 0.006 -1.897 -1.646
H 0.293 -0.472 -2.654
H 1.317 -0.798 -1.252
H -1.648 -0.083 -1.206
H -0.917 2.050 -0.159
H -0.241 1.843 -1.772
H 0.774 1.567 -0.364
H -1.531 0.006 1.201
H -1.208 -1.613 0.576
H 1.646 0.456 2.647
H 0.227 1.261 2.059

## CCC(=S)C(F)(F)F

| conformer | shape | ΔE (eV) |
| --- | --- | --- |
| 1 | C1-C2-C3-S4 1°; C2-C3-C5-F6 58° | 0.000 |
| 2 | C1-C2-C3-S4 114°; C2-C3-C5-F6 -33° | 0.052 |

13
CCC(=S)C(F)(F)F conformer 1, 0.000 eV
C -0.057 -0.502 -1.871
C -0.480 0.017 -0.512
C 0.586 -0.031 0.546
S 2.097 -0.553 0.357
C 0.103 0.486 1.898
F -0.959 -0.223 2.306
F -0.291 1.762 1.783
F 1.014 0.431 2.852
H -0.891 -0.434 -2.566
H 0.262 -1.540 -1.812
H 0.774 0.076 -2.270
H -1.339 -0.543 -0.131
H -0.820 1.055 -0.580

13
CCC(=S)C(F)(F)F conformer 2, 0.052 eV
C -0.151 1.087 -1.151
C -0.840 0.603 0.128
C 0.087 -0.139 1.046
S 0.535 0.363 2.510
C 0.669 -1.434 0.483
F -0.210 -2.041 -0.326
F 1.014 -2.305 1.418
F 1.759 -1.164 -0.246
H -0.857 1.661 -1.746
H 0.207 0.257 -1.755
H 0.697 1.727 -0.911
H -1.243 1.446 0.684
H -1.666 -0.060 -0.135

## CCC(=S)C1CCC1

| conformer | shape | ΔE (eV) |
| --- | --- | --- |
| 1 | C1-C2-C3-S4 -93°; C2-C3-C5-C6 73° | 0.000 |
| 2 | C1-C2-C3-S4 -105°; C2-C3-C5-C6 63° | 0.006 |
| 3 | C1-C2-C3-S4 -123°; C2-C3-C5-C6 162° | 0.010 |
| 4 | C1-C2-C3-S4 91°; C2-C3-C5-C6 175° | 0.030 |
| 5 | C1-C2-C3-S4 94°; C2-C3-C5-C6 -6° | 0.101 |